Tautomers, calculated (isolated molecules, 298.15 K, machine-learned potential, ±3 kJ/mol)

| tautomer A | tautomer B | ΔH (A to B) (kJ/mol) | ΔG (A to B) (kJ/mol) | B at equilibrium (%) |
| --- | --- | --- | --- | --- |
| NC=C(O)Nc1cccc([N+](=O)[O-])c1 | NCC(=O)Nc1cccc([N+](=O)[O-])c1 | -98.2 | -97.2 | >99 |
| NCC(O)=Nc1cccc([N+](=O)[O-])c1 | NCC(=O)Nc1cccc([N+](=O)[O-])c1 | -52.5 | -52.2 | >99 |
| N=CC(O)Nc1cccc([N+](=O)[O-])c1 | NCC(=O)Nc1cccc([N+](=O)[O-])c1 | -91.1 | -91.7 | >99 |